# Calculated isomers (isolated molecules, 298.15 K)

## C10H15NO (±0.2 kcal/mol)

isomer: relative enthalpy (kcal/mol)
C#CC[C@H](C=C)N/C=C/CCO: 0.9
C#CC[C@H](C=C)N/C=C\CCO: 0.0

## C7H13NO3 (±0.2 kcal/mol)

CO/C(CO)=N\CCC(C)=O: 2.8
CO/C(CO)=N/CCC(C)=O: 0.0

## C7H10N2O3 (±0.5 kcal/mol)

CC(C)c1cc(N)c([N+](=O)[O-])o1: 74.0
COC(=O)[C@](N)(C#N)C[C@@H]1CO1: 39.4
CC(=O)Oc1coc(N(C)C)n1: 14.8
CC(=O)N[C@H]1C(=O)N[C@H]1C(C)=O: 0.0

## C6H7FO (±0.18 kcal/mol)

C=C(C=O)/C=C\CF: 1.7
C=C(C=O)/C=C/CF: 0.0

## C10H15NO3 (±0.2 kcal/mol)

NC(=O)[C@H]1C[C@]2(C=O)CCCC[C@H]2O1: 4.1
NC(=O)[C@H]1C[C@@]2(C=O)CCCC[C@@H]2O1: 3.9
NC(=O)[C@H]1C[C@@]2(C=O)CCCC[C@H]2O1: 0.2
NC(=O)[C@H]1C[C@]2(C=O)CCCC[C@@H]2O1: 0.0

## C13H15NO2 (±0.3 kcal/mol)

C=C[C@@H](C[C@@H](C=C)[N+](=O)[O-])c1ccccc1: 0.6
C=C[C@H](C[C@@H](C=C)[N+](=O)[O-])c1ccccc1: 0.0

## C13H13N5O2 (±0.3 kcal/mol)

O/N=C(/CCOc1ccc2[nH]ccc2c1)c1cn[nH]n1: 0.3
O/N=C(\CCOc1ccc2[nH]ccc2c1)c1cn[nH]n1: 0.0

## C11H15N (±0.5 kcal/mol)

c1cc(C2CC2)[nH]c1C1CCC1: 30.1
C=C(C)c1ccc(C2CCC2)[nH]1: 17.5
C=CCc1cccc(N(C)C)c1: 12.9
C=Cc1cccc(NCCC)c1: 2.5
C=C(C)c1ncccc1C(C)C: 0.0